Computed proton affinities (gas phase, 298.15 K, from a machine-learned potential, ±0.02 eV)

CSc1cc([N+](=O)[O-])n[nH]1:

ion formed: atom, proton affinity (eV)
CSc1cc([N+](=O)[O-])[nH+][nH]1: N, 8.837
C[SH+]c1cc([N+](=O)[O-])n[nH]1: S, 7.756

Cc1cc(-c2ccccc2)n[nH]1:

Cc1cc(-c2ccccc2)[nH+][nH]1: N, 9.682